## Acidities, computed (gas phase, 298.15 K, ±0.02 eV)

### N#Cc1nc(C(=O)O)cs1

ion formed: atom | deprotonation enthalpy (eV)
N#Cc1nc(C(=O)[O-])cs1: O | 14.319

### CN(C)C1CCCCC1CN

CN(C)C1CCCCC1C[NH-]: N | 17.214

### Nc1ccsc1CCO

[NH-]c1ccsc1CCO: N | 15.527
Nc1ccsc1CC[O-]: O | 15.629

### CN(CCN)C(=O)CC(F)(F)F

CN(CCN)C(=O)[CH-]C(F)(F)F: C | 15.313
CN(CC[NH-])C(=O)CC(F)(F)F: N | 16.336

### Cc1ncc(C(=O)O)cn1

Cc1ncc(C(=O)[O-])cn1: O | 14.401

### COC(=S)CCC#N

COC(=S)C[CH-]C#N: C | 15.759